# Calculated bond lengths and angles of OCC[C@@H]1CCCCC[C@@]2(F)CCC[C@H](S)[C@@H]12 (gas phase, atoms numbered as in the SMILES, hydrogens last)

bond     length (Å)
O1-C2    1.423
C2-C3    1.522
C3-C4    1.532
C4-C5    1.530
C5-C6    1.527
C6-C7    1.534
C7-C8    1.535
C8-C9    1.533
C9-C10   1.524
C10-F11  1.422
C10-C12  1.516
C12-C13  1.538
C13-C14  1.534
C14-C15  1.521
C15-S16  1.821
C15-C17  1.543
C17-C4   1.557
C17-C10  1.545
O1-H18   0.959
C2-H19   1.088
C2-H20   1.093
C3-H21   1.092
C3-H22   1.095
C4-H23   1.088
C5-H24   1.094
C5-H25   1.093
C6-H26   1.091
C6-H27   1.093
C7-H28   1.095
C7-H29   1.091
C8-H30   1.092
C8-H31   1.092
C9-H32   1.091
C9-H33   1.092
C12-H34  1.090
C12-H35  1.092
C13-H36  1.091
C13-H37  1.089
C14-H38  1.089
C14-H39  1.089
C15-H40  1.090
S16-H41  1.339
C17-H42  1.091

angle        value (degrees)
O1-C2-C3     112.8
C2-C3-C4     115.4
C3-C4-C5     109.4
C3-C4-C17    117.6
C5-C4-C17    110.4
C4-C5-C6     114.6
C5-C6-C7     114.8
C6-C7-C8     116.7
C7-C8-C9     119.8
C8-C9-C10    117.6
C9-C10-F11   104.5
C9-C10-C12   111.2
C9-C10-C17   116.8
F11-C10-C12  106.1